Molecules relaxed and distorted: calculated positions (pm); atoms in the order of the SMILES, hydrogens last

FC(F)(F)/C=C\OCc1ccc(C(F)(F)F)cc1

Relaxed:
26
positions
F 258.5 55.6 -438.1
C 203.6 115.0 -331.5
F 229.4 246.0 -341.8
F 270.4 71.3 -223.5
C 57.9 84.8 -324.5
C -19.5 125.2 -223.9
O 27.3 202.0 -123.6
C -55.3 204.9 -7.8
C -53.2 74.4 67.6
C -162.9 37.1 144.7
C -160.8 -81.0 217.8
C -48.3 -162.4 213.0
C -46.1 -292.9 287.0
F -134.9 -295.6 386.8
F -74.9 -395.8 206.2
F 74.2 -317.8 339.7
C 61.5 -126.3 135.6
C 59.1 -8.0 63.3
H 15.7 27.7 -405.4
H -124.8 99.3 -219.9
H -157.8 230.9 -35.8
H -15.2 285.3 53.5
H -250.6 100.3 147.8
H -245.9 -109.7 277.8
H 148.5 -190.4 132.3
H 144.0 20.3 2.6

380 zJ higher:
26
positions
F 258.5 55.6 -438.1
C 195.9 75.8 -328.4
F 229.4 246.0 -341.8
F 270.4 71.3 -223.5
C 57.9 84.8 -324.5
C -19.5 125.2 -223.9
O 27.3 202.0 -123.6
C -55.3 204.9 -7.8
C -53.2 74.4 67.6
C -162.9 37.1 144.7
C -160.8 -81.0 217.8
C -48.3 -162.4 213.0
C -46.1 -292.9 287.0
F -134.9 -295.6 386.8
F -74.9 -395.8 206.2
F 74.2 -317.8 339.7
C 61.5 -126.3 135.6
C 59.1 -8.0 63.3
H 15.7 27.7 -405.4
H -124.8 99.3 -219.9
H -157.8 230.9 -35.8
H -15.2 285.3 53.5
H -250.6 100.3 147.8
H -245.9 -109.7 277.8
H 148.5 -190.4 132.3
H 144.0 20.3 2.6

C#CC[C@@H](C=C)OC/C=C/CCl

Relaxed:
25
positions
C 1.3 89.9 -360.4
C 26.8 -10.2 -298.2
C 54.8 -130.8 -221.0
C 47.5 -106.1 -70.7
C 61.6 -233.5 6.7
C -30.4 -278.5 91.9
O 154.1 -17.2 -40.0
C 139.6 47.2 85.7
C 29.5 148.5 84.1
C -72.2 148.2 170.4
C -181.2 249.3 168.2
Cl -183.0 343.7 321.1
H -19.8 177.8 -415.9
H -16.7 -208.8 -247.4
H 154.7 -168.0 -245.1
H -48.5 -59.2 -46.8
H 153.7 -288.6 -9.1
H -17.1 -371.0 146.1
H -122.1 -223.4 109.0
H 235.3 96.1 103.5
H 122.9 -25.8 165.4
H 35.1 224.4 6.8
H -77.9 72.0 247.4
H -168.2 320.3 87.2
H -279.3 203.3 161.2

39 zJ higher:
25
positions
C 0.9 86.4 -359.2
C 23.2 -11.2 -295.5
C 52.3 -132.4 -222.4
C 46.8 -107.5 -68.4
C 59.8 -233.6 6.9
C -28.0 -275.8 92.0
O 152.8 -14.7 -39.7
C 138.4 47.5 85.6
C 30.2 148.8 82.2
C -70.9 150.5 171.4
C -181.4 247.6 168.2
Cl -182.0 345.8 324.0
H -19.3 174.4 -416.4
H -15.5 -209.5 -244.6
H 151.6 -167.1 -246.2
H -48.1 -60.4 -46.6
H 153.4 -290.5 -8.3
H -19.2 -370.3 145.1
H -122.4 -221.0 108.3
H 235.2 95.4 103.5
H 125.5 -23.7 167.0
H 34.0 222.2 7.1
H -77.0 70.3 244.0
H -169.5 321.6 87.3
H -280.1 200.0 160.7

O[C@@H]([SiH3])/C=C/c1ccc(F)cc1

Relaxed:
23
positions
O -74.7 286.7 -165.7
C 49.9 256.6 -103.8
Si 64.6 373.9 44.4
C 61.8 114.7 -58.3
C -41.4 30.2 -46.3
C -33.7 -108.9 -0.4
C -151.5 -174.9 35.9
C -149.9 -305.8 82.6
C -28.4 -370.8 91.9
F -25.2 -497.4 136.7
C 90.5 -309.8 55.6
C 86.9 -179.2 9.2
H -87.3 225.0 -238.2
H 133.0 278.3 -172.1
H 192.1 344.9 113.1
H 64.3 514.0 -1.3
H -48.3 349.0 135.7
H 162.0 83.0 -31.3
H -140.7 67.1 -69.4
H -245.7 -122.5 28.4
H -240.6 -357.0 111.1
H 183.2 -364.8 63.0
H 179.5 -132.1 -21.1

208 zJ higher:
23
positions
O -72.5 291.1 -162.2
C 46.1 258.6 -102.5
Si 63.9 375.8 40.6
C 62.4 118.9 -62.5
C -34.3 33.0 -46.8
C -36.5 -106.9 7.4
C -157.9 -177.0 29.3
C -154.2 -306.3 81.8
C -34.1 -370.3 89.4
F -25.1 -496.3 134.8
C 93.8 -307.4 56.5
C 83.4 -176.6 7.4
H -83.5 220.4 -237.6
H 132.3 270.1 -167.6
H 193.4 343.5 114.9
H 59.8 513.8 -2.1
H -46.5 352.3 129.4
H 161.1 84.6 -30.0
H -152.4 64.1 -74.8
H -256.9 -121.0 31.8
H -239.7 -358.6 109.4
H 181.9 -361.7 59.6
H 179.6 -128.7 -19.8

O=C/C=C\Cc1ccc(Cl)cc1

Relaxed:
21
positions
O -93.2 38.1 455.9
C -53.5 -2.5 348.7
C -142.5 -63.4 249.2
C -103.8 -110.8 129.8
C 34.5 -111.7 71.8
C 41.9 -27.2 -53.3
C 77.7 -82.9 -175.7
C 85.8 -4.7 -290.5
C 57.6 130.8 -282.0
Cl 68.1 229.4 -423.8
C 21.3 188.8 -161.1
C 13.3 109.3 -47.6
H 53.1 6.3 322.7
H -246.6 -68.3 278.4
H -180.3 -151.9 64.7
H 60.7 -214.5 46.2
H 108.3 -77.1 144.0
H 100.0 -188.6 -182.1
H 113.9 -48.0 -385.4
H -0.4 294.6 -156.4
H -16.1 154.0 46.4

77 zJ higher:
21
positions
O -93.5 39.8 457.6
C -49.9 -2.1 351.7
C -140.9 -62.5 247.3
C -106.0 -109.1 130.6
C 35.3 -115.8 73.8
C 43.9 -27.2 -53.1
C 76.4 -83.2 -176.3
C 86.0 -3.5 -290.3
C 55.4 131.2 -279.6
Cl 66.2 227.7 -424.8
C 21.6 191.4 -160.2
C 16.3 105.6 -53.0
H 56.1 5.6 318.6
H -245.8 -68.3 277.4
H -176.3 -147.9 65.8
H 63.6 -216.5 43.8
H 107.9 -75.1 144.2
H 98.4 -191.6 -180.3
H 111.7 -47.0 -385.9
H -4.3 293.3 -154.3
H -17.2 151.0 49.9

N#CC[C@@H]1C=CCC[C@H]1C#N

Relaxed:
21
positions
N -275.4 44.6 194.5
C -164.8 78.3 191.5
C -23.9 116.8 183.4
C 40.1 70.1 51.8
C -27.3 133.7 -66.6
C -56.9 68.8 -179.2
C -22.7 -75.2 -203.1
C 78.7 -126.4 -101.6
C 37.4 -82.9 39.3
C 124.1 -142.7 141.1
N 194.2 -186.9 221.8
H 28.8 74.0 268.7
H -17.2 225.3 191.4
H 144.6 102.3 55.6
H -53.7 238.4 -56.7
H -108.5 121.8 -258.3
H 16.8 -87.2 -304.0
H -114.0 -135.3 -198.7
H 86.8 -234.9 -106.1
H 177.5 -85.2 -123.3
H -64.7 -117.5 58.1

504 zJ higher:
21
positions
N -275.4 44.6 194.5
C -142.7 85.1 190.9
C -23.9 116.8 183.4
C 40.1 70.1 51.8
C -27.3 133.7 -66.6
C -56.9 68.8 -179.2
C -22.7 -75.2 -203.1
C 78.7 -126.4 -101.6
C 37.4 -82.9 39.3
C 124.1 -142.7 141.1
N 194.2 -186.9 221.8
H 28.8 74.0 268.7
H -17.2 225.3 191.4
H 144.6 102.3 55.6
H -53.7 238.4 -56.7
H -108.5 121.8 -258.3
H 16.8 -87.2 -304.0
H -114.0 -135.3 -198.7
H 86.8 -234.9 -106.1
H 177.5 -85.2 -123.3
H -64.7 -117.5 58.1

COC[C@@](N)(C#N)C1CC1

Relaxed:
22
positions
C 17.7 -336.4 18.8
O -43.5 -211.4 41.5
C 23.5 -107.5 -25.1
C -47.6 23.3 7.0
N -186.3 10.7 -34.9
C -35.0 49.2 152.6
N -27.2 73.5 265.5
C 16.9 136.0 -71.0
C 139.8 206.4 -21.5
C 7.7 278.3 -24.2
H -40.3 -410.9 72.3
H 120.5 -336.8 56.1
H 18.6 -360.8 -87.9
H 19.7 -122.2 -133.7
H 128.2 -101.6 6.7
H -237.6 94.6 -11.1
H -229.3 -67.7 12.5
H 8.7 119.9 -177.5
H 178.0 178.9 75.6
H 214.4 233.3 -94.6
H -8.0 354.3 -99.1
H -39.2 297.1 71.3

53 zJ higher:
22
positions
C 17.7 -336.4 18.8
O -38.1 -203.0 36.2
C 23.5 -107.5 -25.1
C -47.6 23.3 7.0
N -186.3 10.7 -34.9
C -35.0 49.2 152.6
N -27.2 73.5 265.5
C 16.9 136.0 -71.0
C 139.8 206.4 -21.5
C 7.7 278.3 -24.2
H -40.3 -410.9 72.3
H 120.5 -336.8 56.1
H 18.6 -360.8 -87.9
H 19.7 -122.2 -133.7
H 128.2 -101.6 6.7
H -237.6 94.6 -11.1
H -229.3 -67.7 12.5
H 8.7 119.9 -177.5
H 178.0 178.9 75.6
H 214.4 233.3 -94.6
H -8.0 354.3 -99.1
H -39.2 297.1 71.3